Calculated conformers of CO[C@H]1CN(CCCc2nnco2)C[C@@H]1O (gas phase, atoms numbered as in the SMILES, hydrogens last, ±0.1 kcal/mol):

| conformer | shape | relative energy (kcal/mol) |
| --- | --- | --- |
| 1 | C1-O2-C3-C4 175°; C4-N5-C6-C7 166°; N5-C6-C7-C8 -63°; C6-C7-C8-C9 64°; C7-C8-C9-N10 64° | 0.00 |
| 2 | C1-O2-C3-C4 70°; C4-N5-C6-C7 -167°; N5-C6-C7-C8 57°; C6-C7-C8-C9 -80°; C7-C8-C9-N10 -45° | 0.01 |
| 3 | C1-O2-C3-C4 168°; C4-N5-C6-C7 -158°; N5-C6-C7-C8 74°; C6-C7-C8-C9 -52°; C7-C8-C9-N10 109° | 0.55 |
| 4 | C1-O2-C3-C4 165°; C4-N5-C6-C7 -171°; N5-C6-C7-C8 178°; C6-C7-C8-C9 -60°; C7-C8-C9-N10 116° | 1.58 |
| 5 | C1-O2-C3-C4 165°; C4-N5-C6-C7 -65°; N5-C6-C7-C8 -174°; C6-C7-C8-C9 -179°; C7-C8-C9-N10 -112° | 1.78 |